Reaction thermochemistry (calculated, isolated molecules, 298.15 K, from a machine-learned potential, ±4 kJ/mol):

reaction	type	heat of reaction (kJ/mol)
FC(F)(F)c1cc(Br)nc(C(F)(F)F)c1 + O[N+](=O)[O-] -> O=[N+]([O-])c1c(C(F)(F)F)cc(Br)nc1C(F)(F)F + O	nitration of the aromatic ring with nitric acid	-57
FC(F)(F)c1cc(Br)nc(C(F)(F)F)c1 + ClCl -> FC(F)(F)c1cc(Br)nc(C(F)(F)F)c1Cl + Cl	chlorination of the aromatic ring	-88
FC(F)(F)c1cc(Br)nc(C(F)(F)F)c1 + O[N+](=O)[O-] -> O=[N+]([O-])c1c(C(F)(F)F)cc(C(F)(F)F)nc1Br + O	nitration of the aromatic ring with nitric acid	-65